A distorted molecule: calculated positions (Å) and forces (eV/Å, ±0.009); atoms in the order of the SMILES, hydrogens last

**COCC[C@H](O)[C@H](O)c1ccncc1**

Energy above the relaxed shape: 5.754 eV

{"atoms": ["C", "O", "C", "C", "C", "O", "C", "O", "C", "C", "C", "N", "C", "C", "H", "H", "H", "H", "H", "H", "H", "H", "H", "H", "H", "H", "H", "H", "H"],
 "positions": [[1.855, 1.499, -3.291], [0.766, 1.033, -2.597], [0.571, -0.383, -2.687], [-0.524, -0.825, -1.848], [-0.367, -0.906, -0.507], [-1.524, -1.773, 0.055], [-0.478, 0.38, 0.344], [0.832, 1.108, 0.078], [-0.473, 0.234, 1.943], [-1.767, 0.086, 2.318], [-1.892, -0.077, 3.68], [-0.801, -0.212, 4.529], [0.516, -0.193, 3.802], [0.514, 0.033, 2.577], [1.794, 1.257, -4.368], [1.902, 2.594, -3.138], [2.753, 1.084, -3.032], [0.543, -0.68, -3.735], [1.494, -0.819, -2.175], [-0.74, -1.9, -2.391], [-1.325, -0.282, -2.141], [0.505, -1.512, -0.211], [-1.538, -1.823, 0.971], [-1.22, 0.95, -0.122], [0.825, 1.253, -0.863], [-2.637, 0.433, 1.735], [-2.76, -0.06, 4.28], [1.382, -0.45, 4.65], [1.472, -0.026, 2.2]],
 "forces": [[-1.068, 1.835, -2.056], [-1.469, -0.474, 0.419], [4.193, 0.645, 0.793], [-1.149, -3.764, -6.822], [-0.87, -2.729, 9.215], [0.55, 0.608, -4.416], [5.509, 0.212, 0.269], [-1.606, -0.759, 1.219], [-12.744, 1.777, -13.72], [-1.882, 1.482, 1.92], [2.588, -0.323, 2.651], [1.969, -0.018, -3.133], [-3.189, -2.427, 14.045], [12.505, -1.26, 1.078], [-0.386, 0.388, 0.162], [-0.032, -0.622, -0.249], [2.346, -1.207, 1.391], [-0.274, -0.025, 0.087], [-0.554, 0.121, -1.17], [0.296, 2.076, 1.936], [-3.017, 1.744, -0.611], [0.108, 0.687, -0.136], [0.521, 0.235, 2.48], [-1.653, 1.05, 0.202], [0.182, 0.303, -0.802], [0.723, -0.738, 0.059], [-1.306, -0.074, -0.038], [-2.114, 0.899, -3.02], [1.825, 0.355, -1.757]]}